Computed tautomers (isolated molecules, 298.15 K, ±0.6 kcal/mol)

| tautomer A | tautomer B | ΔH (A to B) (kcal/mol) | ΔG (A to B) (kcal/mol) |
| --- | --- | --- | --- |
| CSc1cccc2c1CC(=S)C=C2 | CSc1cccc2ccc(S)cc12 | -16.2 | -16.3 |
| C=C(O)Nc1cccc(C=CCS)c1 | CC(=O)Nc1cccc(C=CCS)c1 | -24.2 | -24.8 |
| CC(O)=Nc1cccc(C=CCS)c1 | CC(=O)Nc1cccc(C=CCS)c1 | -10.5 | -11.1 |
| CC(=O)CC(CO)=C(O)NCc1ccccc1 | CC(=O)CC(CO)C(=O)NCc1ccccc1 | -27.4 | -26.9 |
| CC(O)=CC(CO)C(=O)NCc1ccccc1 | CC(=O)CC(CO)C(=O)NCc1ccccc1 | -10.3 | -10.6 |
| CC(=O)CC(CO)C(O)=NCc1ccccc1 | CC(=O)CC(CO)C(=O)NCc1ccccc1 | -15.9 | -15.7 |
| C=C(O)CC(CO)C(=O)NCc1ccccc1 | CC(=O)CC(CO)C(=O)NCc1ccccc1 | -13.7 | -14.3 |
| CC(=O)Oc1cnc(CO)[nH]1 | CC(=O)Oc1c[nH]c(CO)n1 | -2.8 | -2.7 |
| C=C(O)Oc1cnc(CO)[nH]1 | CC(=O)Oc1c[nH]c(CO)n1 | -30.7 | -31.1 |
| C=C(O)Oc1c[nH]c(CO)n1 | CC(=O)Oc1c[nH]c(CO)n1 | -24.3 | -25.1 |
| CCOC1CCCCCC(S(=O)(=O)N=c2nns[nH]2)C1 | CCOC1CCCCCC(S(=O)(=O)Nc2nnsn2)C1 | -16.4 | -16.4 |